# Heats of reaction, calculated (isolated molecules, 298.15 K, machine-learned potential, ±0.7 kcal/mol)

reaction,type,ΔH (kcal/mol),Gibbs energy of reaction (kcal/mol),log10 K
CC(C)C(N)C(=O)NCC(F)(F)F + O → CC(C)C(N)C(=O)O + NCC(F)(F)F,hydrolysis of the C(=O)-N bond,6.4,4.8,-3.5
CC(C)C(N)C(=O)NCC(F)(F)F + ClCl → CC(CCl)C(N)C(=O)NCC(F)(F)F + Cl,chlorination of a saturated carbon,-28.4,-27.4,20.1
CC(C)C(N)C(=O)NCC1CC1 + C → CC1CC1 + CNC(=O)C(N)C(C)C,exchange of groups with methane,4.6,1.9,-1.4
CC(C)C(N)C(=O)NCC1CC1 + O → CC(C)C(N)C(=O)O + NCC1CC1,hydrolysis of the C(=O)-N bond,8.2,6.9,-5.1
CC(C)C(N)C(=O)NCF + ClCl → CC(C)C(N)C(=O)NC(F)Cl + Cl,chlorination of a saturated carbon,-29.1,-28.6,21.0
CC(C)C(N)C(=O)NCF + C → CC(N)C(=O)NCF + CCC,exchange of groups with methane,4.2,1.9,-1.4
CC(C)C(N)C(=O)NCN(C)C + C → CC(C)C + CN(C)CNC(=O)CN,exchange of groups with methane,5.3,3.1,-2.3
CC(C)C(N)C(=O)NCN(C)C + ClCl → CN(C)CNC(=O)C(N)C(C)(C)Cl + Cl,chlorination of a saturated carbon,-33.2,-31.8,23.3
CC(C)C(N)C(=O)NCS + C → CC + CCC(N)C(=O)NCS,exchange of groups with methane,4.5,3.3,-2.4
CC(C)C(N)C(=O)NCS + ClCl → CC(C)(Cl)C(N)C(=O)NCS + Cl,chlorination of a saturated carbon,-32.0,-30.7,22.5
CC(C)C(N)C(=O)NCS(C)(=O)=O + C → CC(=O)NCS(C)(=O)=O + CC(C)CN,exchange of groups with methane,7.5,3.6,-2.7
CC(C)C(N)C(=O)NCS(C)(=O)=O + ClCl → CC(C)(Cl)C(N)C(=O)NCS(C)(=O)=O + Cl,chlorination of a saturated carbon,-32.5,-31.0,22.7
CC(C)C(N)C(=O)NC[N+](=O)[O-] + ClCl → CC(CCl)C(N)C(=O)NC[N+](=O)[O-] + Cl,chlorination of a saturated carbon,-28.3,-27.3,20.0
CC(C)C(N)C(=O)NC[N+](=O)[O-] + O → CC(C)C(N)C(=O)O + NC[N+](=O)[O-],hydrolysis of the C(=O)-N bond,7.2,5.3,-3.9
CC(C)CNC(=O)C(N)C(F)(F)F + C → CC + CCCNC(=O)C(N)C(F)(F)F,exchange of groups with methane,4.7,3.5,-2.5
CC(C)CNC(=O)C(N)C(F)(F)F + ClCl → CC(C)(Cl)CNC(=O)C(N)C(F)(F)F + Cl,chlorination of a saturated carbon,-34.8,-33.3,24.4
CC(C)CNC(=O)C(N)C(N)=O + C → CC(C)C + CNC(=O)C(N)C(N)=O,exchange of groups with methane,5.1,2.8,-2.1
CC(C)CNC(=O)C(N)C(N)=O + O → CC(C)CNC(=O)C(N)C(=O)O + N,hydrolysis of the C(=O)-N bond,3.1,3.4,-2.5
CC(C)CNC(=O)C(N)C1CC1 + C → CC(C)CNC(=O)CN + CC1CC1,exchange of groups with methane,5.9,3.3,-2.4
CC(C)CNC(=O)C(N)C1CC1 + ClCl → CC(CCl)CNC(=O)C(N)C1CC1 + Cl,chlorination of a saturated carbon,-28.4,-27.1,19.9
CC(C)CNC(=O)C(N)C=O + C → CC(C)CNC=O + CC(N)C=O,exchange of groups with methane,11.6,8.4,-6.1
CC(C)CNC(=O)C(N)C=O + NO → CC(C)CNC(=O)C(N)C=NO + O,oxime formation,-11.2,-9.8,7.2
CC(C)CNC(=O)C(N)CN + ClCl → CC(CCl)CNC(=O)C(N)CN + Cl,chlorination of a saturated carbon,-26.2,-25.5,18.7
CC(C)CNC(=O)C(N)CN + O → CC(C)CN + NCC(N)C(=O)O,hydrolysis of the C(=O)-N bond,9.4,7.7,-5.7